Conformers of CCN[C@@]1(CN)C[C@@H]1NS(=O)(=O)[C@@H]1C[C@H]2CCCO[C@H]2O1 (computed, isolated molecules, atoms numbered as in the SMILES, hydrogens last, machine-learned potential, ±0.4 kJ/mol)

conformer	shape	ΔE (kJ/mol)
1	C1-C2-N3-C4 -70°; C2-N3-C4-C5 -54°; N3-C4-C5-N6 80°; C4-C5-N6-H30 179°; C7-C8-N9-S10 -165°; C14 on C15 axial; O21 on C20 equatorial	0.0
2	C1-C2-N3-C4 71°; C2-N3-C4-C5 50°; N3-C4-C5-N6 162°; C4-C5-N6-H30 -76°; C7-C8-N9-S10 177°; C14 on C15 axial; O21 on C20 equatorial; hydrogen bond N9-H···N6 2.05 Å	2.4
3	C1-C2-N3-C4 -78°; C2-N3-C4-C5 142°; N3-C4-C5-N6 -71°; C4-C5-N6-H30 59°; C7-C8-N9-S10 92°	3.2
4	C1-C2-N3-C4 59°; C2-N3-C4-C5 -88°; N3-C4-C5-N6 173°; C4-C5-N6-H30 144°; C7-C8-N9-S10 -177°; hydrogen bond N9-H···N6 2.08 Å	4.7
5	C1-C2-N3-C4 -174°; C2-N3-C4-C5 -68°; N3-C4-C5-N6 163°; C4-C5-N6-H30 -170°; C7-C8-N9-S10 87°; C14 on C15 axial; O21 on C20 equatorial	8.0